## Computed conformers (gas phase, atoms numbered as in the SMILES, hydrogens last, machine-learned potential, ±0.004 eV)

### C#C/C=C\c1cccc(C(C)C)c1

conformer  shape                                  ΔE (eV)
1          C3-C4-C5-C6 168°; C8-C9-C10-C11 -127°  0.000
2          C3-C4-C5-C6 179°; C8-C9-C10-C11 60°    0.010
3          C3-C4-C5-C6 3°; C8-C9-C10-C11 62°      0.015
4          C3-C4-C5-C6 6°; C8-C9-C10-C11 -113°    0.017

### C[S@@](=O)/C=C(/Br)C1CC1

conformer  shape                                 ΔE (eV)
1          C1-S2-C4-C5 143°; C4-C5-C7-C8 45°     0.000
2          C1-S2-C4-C5 -168°; C4-C5-C7-C8 -129°  0.057

### C[S@@](=O)/C=C(\Br)C1CC1

conformer  shape                               ΔE (eV)
1          C1-S2-C4-C5 90°; C4-C5-C7-C8 -25°   0.000
2          C1-S2-C4-C5 87°; C4-C5-C7-C8 90°    0.011
3          C1-S2-C4-C5 -81°; C4-C5-C7-C8 93°   0.174
4          C1-S2-C4-C5 -80°; C4-C5-C7-C8 -24°  0.186

### CC(=O)c1nc(S(C)(=O)=O)c[nH]1

conformer  shape                              ΔE (eV)
1          C1-C2-C4-N5 -1°; N5-C6-S7-C8 -60°  0.000
2          C1-C2-C4-N5 0°; N5-C6-S7-C8 -60°   0.000

### O=[N+]([O-])COCC1CC1

conformer  shape                                                                    ΔE (eV)
1          O1-N2-C4-O5 -4°; N2-C4-O5-C6 -72°; C4-O5-C6-C7 -49°; O5-C6-C7-C8 161°    0.000
2          O1-N2-C4-O5 178°; N2-C4-O5-C6 -79°; C4-O5-C6-C7 -177°; O5-C6-C7-C8 36°   0.040
3          O1-N2-C4-O5 -158°; N2-C4-O5-C6 88°; C4-O5-C6-C7 -65°; O5-C6-C7-C8 -76°   0.067
4          O1-N2-C4-O5 -94°; N2-C4-O5-C6 75°; C4-O5-C6-C7 174°; O5-C6-C7-C8 153°    0.091
5          O1-N2-C4-O5 -84°; N2-C4-O5-C6 -73°; C4-O5-C6-C7 -172°; O5-C6-C7-C8 152°  0.104

### CC(=O)OCNC(=O)C[N+](=O)[O-]

conformer  shape                                                                                                                       ΔE (eV)
1          C1-C2-O4-C5 -180°; C2-O4-C5-N6 -70°; O4-C5-N6-C7 -97°; C5-N6-C7-O8 -6°; N6-C7-C9-N10 -41°; hydrogen bond N6-H···O11 2.09 Å  0.000
2          C1-C2-O4-C5 -179°; C2-O4-C5-N6 180°; O4-C5-N6-C7 -87°; C5-N6-C7-O8 -7°; N6-C7-C9-N10 -42°; hydrogen bond N6-H···O12 2.05 Å  0.094
3          C1-C2-O4-C5 -179°; C2-O4-C5-N6 -68°; O4-C5-N6-C7 -98°; C5-N6-C7-O8 -2°; N6-C7-C9-N10 116°                                   0.102
4          C1-C2-O4-C5 176°; C2-O4-C5-N6 -82°; O4-C5-N6-C7 115°; C5-N6-C7-O8 178°; N6-C7-C9-N10 85°                                    0.155